Calculated conformers (isolated molecules, atoms numbered as in the SMILES, hydrogens last, from a machine-learned potential, ±0.004 eV):

CC[C@H]1CCC[C@@H](c2ccccc2)C1

conformer: shape, ΔE (eV)
- 1: C1-C2-C3-C4 174°; C6-C7-C8-C9 -118°; C2 on C3 equatorial; C8 on C7 equatorial, 0.000
- 2: C1-C2-C3-C4 63°; C6-C7-C8-C9 62°; C2 on C3 equatorial; C8 on C7 equatorial, 0.001
- 3: C1-C2-C3-C4 -63°; C6-C7-C8-C9 -118°; C2 on C3 equatorial; C8 on C7 equatorial, 0.035
- 4: C1-C2-C3-C4 179°; C6-C7-C8-C9 -106°, 0.266
- 5: C1-C2-C3-C4 72°; C6-C7-C8-C9 67°, 0.272

CN(C)[C@H]1CCC[C@H](C(=O)OO)C1

- 1: C1-N2-C4-C5 57°; C7-C8-C9-O10 -43°; C8-C9-O11-O12 177°; C9-O11-O12-H28 2°; N2 on C4 axial; C9 on C8 equatorial; hydrogen bond O12-H···O10 1.83 Å, 0.000
- 2: C1-N2-C4-C5 50°; C7-C8-C9-O10 21°; C8-C9-O11-O12 -177°; C9-O11-O12-H28 0°; N2 on C4 equatorial; C9 on C8 axial; hydrogen bond O12-H···O10 1.82 Å, 0.069
- 3: C1-N2-C4-C5 -54°; C7-C8-C9-O10 17°; C8-C9-O11-O12 -177°; C9-O11-O12-H28 0°; N2 on C4 equatorial; C9 on C8 axial; hydrogen bond O12-H···O10 1.82 Å, 0.077
- 4: C1-N2-C4-C5 54°; C7-C8-C9-O10 -77°; C8-C9-O11-O12 -177°; C9-O11-O12-H28 -2°; N2 on C4 equatorial; C9 on C8 axial; hydrogen bond O12-H···O10 1.83 Å, 0.098
- 5: C1-N2-C4-C5 -51°; C7-C8-C9-O10 123°; C8-C9-O11-O12 -179°; C9-O11-O12-H28 0°; N2 on C4 equatorial; C9 on C8 axial; hydrogen bond O12-H···O10 1.82 Å, 0.158

CN(C)[C@H]1CCC[C@@H](C(=O)OO)C1

- 1: C1-N2-C4-C5 -69°; C7-C8-C9-O10 51°; C8-C9-O11-O12 -178°; C9-O11-O12-H28 -1°; N2 on C4 equatorial; C9 on C8 equatorial; hydrogen bond O12-H···O10 1.84 Å, 0.000
- 2: C1-N2-C4-C5 -72°; C7-C8-C9-O10 71°; C8-C9-O11-O12 178°; C9-O11-O12-H28 1°; N2 on C4 equatorial; C9 on C8 equatorial; hydrogen bond O12-H···O10 1.83 Å, 0.000
- 3: C1-N2-C4-C5 73°; C7-C8-C9-O10 67°; C8-C9-O11-O12 178°; C9-O11-O12-H28 1°; N2 on C4 equatorial; C9 on C8 equatorial; hydrogen bond O12-H···O10 1.83 Å, 0.001
- 4: C1-N2-C4-C5 180°; C7-C8-C9-O10 59°; C8-C9-O11-O12 180°; C9-O11-O12-H28 0°; N2 on C4 equatorial; C9 on C8 equatorial; hydrogen bond O12-H···O10 1.83 Å, 0.013